Conformers (calculated, isolated molecules, atoms numbered as in the SMILES, hydrogens last, ±0.1 kcal/mol)

CSc1nc(C(C)C)cs1

| conformer | shape | relative energy (kcal/mol) |
| --- | --- | --- |
| 1 | C1-S2-C3-N4 -1°; N4-C5-C6-C7 -62° | 0.00 |
| 2 | C1-S2-C3-N4 0°; N4-C5-C6-C7 62° | 0.06 |
| 3 | C1-S2-C3-N4 0°; N4-C5-C6-C7 118° | 1.64 |

COC(=O)c1cnccc1SC

| conformer | shape | relative energy (kcal/mol) |
| --- | --- | --- |
| 1 | C1-O2-C3-O4 1°; O2-C3-C5-C6 -174°; C9-C10-S11-C12 -2° | 0.00 |
| 2 | C1-O2-C3-O4 -2°; O2-C3-C5-C6 -32°; C9-C10-S11-C12 143° | 2.82 |
| 3 | C1-O2-C3-O4 1°; O2-C3-C5-C6 37°; C9-C10-S11-C12 103° | 3.00 |
| 4 | C1-O2-C3-O4 -2°; O2-C3-C5-C6 133°; C9-C10-S11-C12 138° | 3.53 |

CS(=O)(=O)c1ccc2nc(C3CC3)[nH]c2c1

| conformer | shape | relative energy (kcal/mol) |
| --- | --- | --- |
| 1 | C1-S2-C5-C6 84°; N9-C10-C11-C12 -36° | 0.00 |
| 2 | C1-S2-C5-C6 -82°; N9-C10-C11-C12 81° | 2.81 |

CO/C(Cc1ccc(OC)cc1)=N/CC#N

| conformer | shape | relative energy (kcal/mol) |
| --- | --- | --- |
| 1 | C1-O2-C3-C4 -180°; O2-C3-C4-C5 -118°; C3-C4-C5-C6 53°; C7-C8-O9-C10 -180°; C3-N13-C14-C15 61° | 0.00 |
| 2 | C1-O2-C3-C4 -179°; O2-C3-C4-C5 -118°; C3-C4-C5-C6 54°; C7-C8-O9-C10 1°; C3-N13-C14-C15 61° | 0.24 |
| 3 | C1-O2-C3-C4 -179°; O2-C3-C4-C5 115°; C3-C4-C5-C6 139°; C7-C8-O9-C10 -177°; C3-N13-C14-C15 105° | 1.05 |
| 4 | C1-O2-C3-C4 178°; O2-C3-C4-C5 -56°; C3-C4-C5-C6 91°; C7-C8-O9-C10 -179°; C3-N13-C14-C15 -74° | 1.23 |
| 5 | C1-O2-C3-C4 -180°; O2-C3-C4-C5 113°; C3-C4-C5-C6 132°; C7-C8-O9-C10 0°; C3-N13-C14-C15 -161° | 1.35 |

FCSC[SiH3]

| conformer | shape | relative energy (kcal/mol) |
| --- | --- | --- |
| 1 | F1-C2-S3-C4 69°; C2-S3-C4-Si5 178° | 0.00 |
| 2 | F1-C2-S3-C4 -71°; C2-S3-C4-Si5 -80° | 0.17 |
| 3 | F1-C2-S3-C4 -78°; C2-S3-C4-Si5 55° | 0.61 |
| 4 | F1-C2-S3-C4 179°; C2-S3-C4-Si5 -180° | 4.09 |
| 5 | F1-C2-S3-C4 -176°; C2-S3-C4-Si5 -80° | 4.93 |

C[C@@H]([C@@H]1CCC[C@H](O)C1)n1nnc(S(=O)(=O)CCO)n1

| conformer | shape | relative energy (kcal/mol) |
| --- | --- | --- |
| 1 | C1-C2-C3-C4 -65°; C6-C7-O8-H33 -64°; C1-C2-N10-N11 128°; N12-C13-S14-O15 14°; C13-S14-C17-C18 -70°; C2 on C3 equatorial; O8 on C7 equatorial | 0.00 |
| 2 | C1-C2-C3-C4 -151°; C6-C7-O8-H33 -65°; C1-C2-N10-N11 -26°; N12-C13-S14-O15 71°; C13-S14-C17-C18 -73°; C2 on C3 equatorial; O8 on C7 equatorial; hydrogen bond O8-H···O19 2.25 Å | 0.51 |
| 3 | C1-C2-C3-C4 50°; C6-C7-O8-H33 -56°; C1-C2-N10-N11 134°; N12-C13-S14-O15 174°; C13-S14-C17-C18 -72°; C2 on C3 equatorial; O8 on C7 equatorial; hydrogen bond O19-H···N12 2.00 Å | 1.62 |
| 4 | C1-C2-C3-C4 -177°; C6-C7-O8-H33 55°; C1-C2-N10-N11 -44°; N12-C13-S14-O15 -163°; C13-S14-C17-C18 168°; C2 on C3 equatorial; O8 on C7 equatorial; hydrogen bond O19-H···O15 2.12 Å | 2.29 |
| 5 | C1-C2-C3-C4 63°; C6-C7-O8-H33 177°; C1-C2-N10-N11 -17°; N12-C13-S14-O15 55°; C13-S14-C17-C18 -75°; C2 on C3 equatorial; O8 on C7 equatorial | 2.55 |